A distorted molecule, computed positions (bohr) and forces (hartree/bohr, ±0.00018). Atoms in the order of the SMILES, hydrogens last

C/N=C(\Cc1ccncc1)OC

Energy above the relaxed shape: 0.0173 hartree

atom x y z Fx Fy Fz
C1 2.151 -4.135 -0.498 -0.0224 0.0006 -0.0068
N2 2.424 -2.590 1.695 0.0149 0.0057 0.0164
C3 0.657 -1.193 2.436 -0.0235 0.0038 -0.0192
C4 -1.987 -0.937 1.198 0.0038 0.0316 0.0415
C5 -1.998 0.791 -1.076 0.0067 -0.0324 0.0141
C6 -1.051 3.178 -0.967 0.0059 0.0313 -0.0019
C7 -1.107 4.637 -3.200 0.0018 -0.0249 0.0131
N8 -1.919 3.767 -5.390 -0.0094 -0.0124 -0.0112
C9 -2.794 1.338 -5.473 0.0095 0.0402 -0.0007
C10 -2.814 -0.154 -3.373 -0.0174 -0.0265 -0.0111
O11 0.910 0.400 4.389 -0.0222 0.0124 -0.0065
C12 3.294 0.573 5.513 -0.0243 -0.0641 0.0418
H13 0.192 -4.955 -0.640 0.0196 0.0032 -0.0033
H14 2.508 -2.948 -2.157 -0.0015 -0.0061 -0.0013
H15 3.558 -5.603 -0.409 0.0007 -0.0069 -0.0031
H16 -2.695 -2.774 0.813 -0.0071 -0.0145 -0.0087
H17 -3.253 -0.067 2.693 0.0138 -0.0112 -0.0161
H18 -0.290 3.991 0.786 -0.0052 -0.0055 -0.0089
H19 -0.371 6.494 -3.190 0.0051 0.0181 -0.0001
H20 -3.526 0.801 -7.287 0.0000 -0.0074 -0.0030
H21 -3.574 -2.086 -3.588 0.0066 0.0114 0.0070
H22 3.128 1.855 7.039 -0.0004 0.0156 0.0107
H23 4.659 0.995 4.232 0.0407 0.0162 -0.0367
H24 3.694 -1.372 6.305 0.0043 0.0218 -0.0058